Effects of one substituent, computed (gas phase, 298.15 K, from a machine-learned potential, ±0.5 kcal/mol)

Bond dissociation enthalpy:

substituent,molecule,product,bond dissociation enthalpy (kcal/mol)
isopropenyl,C=C(C)C1C=C1CN,C=C(C)[C]1C=C1CN + [H],90.0
chloromethyl,NCC1=CC1CCl,NCC1=C[C]1CCl + [H],97.0
ethyl,CCC1C=C1CN,CC[C]1C=C1CN + [H],98.3
H,NCC1=CC1,NCC1=C[CH]1 + [H],99.3
hydroxy,NCC1=CC1O,NCC1=C[C]1O + [H],99.8
trifluoromethyl,NCC1=CC1C(F)(F)F,NCC1=C[C]1C(F)(F)F + [H],101.4

substituent,molecule,product,bond dissociation enthalpy (kcal/mol)
H,N#CCC(=O)CC=O,[CH2]C(=O)CC#N + [CH]=O,76.1
methyl,CC(=O)CC(=O)CC#N,C[C]=O + [CH2]C(=O)CC#N,77.5
4-methylphenyl,Cc1ccc(C(=O)CC(=O)CC#N)cc1,Cc1ccc([C]=O)cc1 + [CH2]C(=O)CC#N,77.8
cyclobutyl,N#CCC(=O)CC(=O)C1CCC1,[CH2]C(=O)CC#N + O=[C]C1CCC1,78.4
2-furyl,N#CCC(=O)CC(=O)c1ccco1,[CH2]C(=O)CC#N + O=[C]c1ccco1,79.5
amino,N#CCC(=O)CC(N)=O,[CH2]C(=O)CC#N + N[C]=O,81.0

Hydrolysis of the C(=O)-O bond with O:

substituent,molecule,product,reaction enthalpy (kcal/mol)
bromo,CC(CBr)OC(=O)Cc1ccc(Cl)cc1,CC(O)CBr + O=C(O)Cc1ccc(Cl)cc1,3.2
trifluoromethyl,CC(CC(F)(F)F)OC(=O)Cc1ccc(Cl)cc1,CC(O)CC(F)(F)F + O=C(O)Cc1ccc(Cl)cc1,3.5
dimethylamino,CC(CN(C)C)OC(=O)Cc1ccc(Cl)cc1,CC(O)CN(C)C + O=C(O)Cc1ccc(Cl)cc1,4.2
H,CC(C)OC(=O)Cc1ccc(Cl)cc1,CC(C)O + O=C(O)Cc1ccc(Cl)cc1,5.3
isopropenyl,C=C(C)CC(C)OC(=O)Cc1ccc(Cl)cc1,C=C(C)CC(C)O + O=C(O)Cc1ccc(Cl)cc1,5.5
acetamido,CC(=O)NCC(C)OC(=O)Cc1ccc(Cl)cc1,CC(=O)NCC(C)O + O=C(O)Cc1ccc(Cl)cc1,5.8